Calculated enthalpies of isomers (gas phase, 298.15 K):

**C11H10N2O3 (±1.1 kJ/mol)**

isomer: relative enthalpy (kJ/mol)
N#C[C@H](C[C@@H]1CO1)c1ccc([N+](=O)[O-])cc1: 0.5
N#C[C@H](C[C@H]1CO1)c1ccc([N+](=O)[O-])cc1: 0.0

**C10H10ClF3N4OS2 (±1.3 kJ/mol)**

C=CNc1nc(Cl)c(/C=N\OC(F)(F)F)nc1SCSC: 9.1
C=CNc1nc(Cl)c(/C=N/OC(F)(F)F)nc1SCSC: 0.0

**C9H12FN3O (±1 kJ/mol)**

C[C@](CF)(C/C=N\O)c1cncnc1: 0.8
C[C@](CF)(C/C=N/O)c1cncnc1: 0.0

**C12H13N5O (±3 kJ/mol)**

C=CN(Cc1ccccc1NO)c1cnncn1: 330.8
C[C@H](CCO)c1c[nH]c(C#Cc2cncnn2)n1: 289.0
CN(CNC(=O)c1ccccc1)c1cncnn1: 94.7
Cc1ccncc1[C@H](OCN)n1ccnc1C#N: 82.7
Cc1ccc(C)c(NC(=O)Nc2ccnnn2)c1: 76.0
O=C(Nc1ccncc1)n1cnc2c1CCNC2: 0.0

**C8H12O3 (±0.9 kJ/mol)**

COC(=O)/C=C\C=C/CCO: 11.4
COC(=O)/C=C\C=C\CCO: 6.3
COC(=O)/C=C/C=C\CCO: 5.5
COC(=O)/C=C/C=C/CCO: 0.0

**C12H16O (±1 kJ/mol)**

C#CC[C@H](C=C)OC/C=C\C1CC1: 6.0
C#CC[C@H](C=C)OC/C=C/C1CC1: 0.0